One bond to hydrogen stretched or pressed, computed positions (Å) and forces (meV/Å, ±9). Atoms in the order of the SMILES, hydrogens last

molecule                        bond     relaxed length (Å)  length (Å)  force on H, away from its neighbour (meV/Å)  energy above the relaxed shape (meV)
C/N=C(/CP(C)C)C(N)=O            C7–H21   1.092               0.961       6275                                         358
C#CC[C@@H]1CC[C@H](NC(C)=O)CC1  C12–H27  1.094               1.203       -2541                                        154
C=C[C@H](CCl)O/C=C\CC(=O)O      C1–H13   1.080               0.950       6722                                         383

## C/N=C(/CP(C)C)C(N)=O

{"atoms": ["C", "N", "C", "C", "P", "C", "C", "C", "N", "O", "H", "H", "H", "H", "H", "H", "H", "H", "H", "H", "H", "H", "H"],
 "positions": [[-0.344, 1.587, -2.721], [-0.084, 1.418, -1.301], [-0.764, 0.589, -0.619], [-0.456, 0.411, 0.841], [0.73, -0.991, 1.107], [0.842, -0.93, 2.934], [2.291, -0.154, 0.651], [-1.907, -0.24, -1.183], [-1.769, -1.579, -1.038], [-2.869, 0.284, -1.712], [-0.931, 0.788, -3.174], [0.613, 1.675, -3.23], [-0.881, 2.524, -2.859], [-1.366, 0.177, 1.398], [-0.024, 1.335, 1.227], [1.035, 0.083, 3.289], [-0.086, -1.292, 3.373], [1.651, -1.58, 3.267], [3.126, -0.837, 0.8], [2.253, 0.127, -0.401], [2.43, 0.64, 1.174], [-0.986, -1.976, -0.545], [-2.523, -2.167, -1.347]],
 "forces": [[2.0, -15.0, 4.0], [10.0, 6.0, -4.0], [-12.0, -10.0, -3.0], [26.0, 20.0, 23.0], [-42.0, -102.0, -67.0], [34.0, 32.0, 14.0], [-797.0, -4937.0, -3347.0], [33.0, 32.0, 15.0], [-15.0, -46.0, 6.0], [-25.0, 10.0, -19.0], [0.0, 5.0, 0.0], [-2.0, 1.0, 4.0], [-4.0, 9.0, -7.0], [2.0, 4.0, -2.0], [-21.0, 3.0, -8.0], [-1.0, 1.0, 14.0], [-10.0, -3.0, 4.0], [-7.0, -8.0, -4.0], [-28.0, -74.0, -60.0], [-19.0, -107.0, -17.0], [862.0, 5171.0, 3450.0], [10.0, 4.0, 5.0], [2.0, 3.0, -4.0]]}

## C#CC[C@@H]1CC[C@H](NC(C)=O)CC1

{"atoms": ["C", "C", "C", "C", "C", "C", "C", "N", "C", "C", "O", "C", "C", "H", "H", "H", "H", "H", "H", "H", "H", "H", "H", "H", "H", "H", "H", "H", "H", "H"],
 "positions": [[1.247, -2.932, 3.657], [0.438, -2.348, 2.982], [-0.531, -1.657, 2.132], [-0.38, -2.015, 0.646], [1.003, -1.658, 0.098], [1.212, -0.152, -0.035], [0.121, 0.469, -0.894], [0.342, 1.897, -1.031], [-0.151, 2.6, -2.082], [0.138, 4.082, -2.077], [-0.775, 2.068, -2.985], [-1.261, 0.163, -0.325], [-1.469, -1.343, -0.193], [1.955, -3.445, 4.259], [-1.54, -1.918, 2.459], [-0.426, -0.582, 2.283], [-0.503, -3.098, 0.57], [1.776, -2.091, 0.732], [1.109, -2.112, -0.891], [2.19, 0.052, -0.477], [1.206, 0.318, 0.954], [0.174, 0.05, -1.903], [0.801, 2.39, -0.286], [0.652, 4.417, -1.177], [-0.8, 4.618, -2.18], [0.753, 4.314, -2.944], [-1.365, 0.705, 0.744], [-2.016, 0.595, -0.982], [-1.461, -1.785, -1.193], [-2.452, -1.551, 0.234]],
 "forces": [[33.0, -22.0, 22.0], [-34.0, 19.0, -31.0], [-18.0, 1.0, 24.0], [22.0, -26.0, -2.0], [-25.0, -10.0, -2.0], [38.0, 10.0, -40.0], [-2.0, 83.0, 135.0], [18.0, -32.0, 0.0], [4.0, 30.0, 11.0], [48.0, -12.0, 18.0], [-12.0, -9.0, -10.0], [-182.0, 978.0, 1949.0], [-16.0, 64.0, 119.0], [-5.0, 5.0, 0.0], [16.0, 3.0, -6.0], [2.0, -10.0, 2.0], [2.0, 2.0, 0.0], [10.0, -3.0, 6.0], [3.0, 0.0, 1.0], [-22.0, -5.0, 5.0], [-11.0, 8.0, 11.0], [-28.0, -8.0, 3.0], [-7.0, -12.0, -8.0], [-19.0, -11.0, -20.0], [-19.0, 11.0, -1.0], [-9.0, 3.0, 1.0], [211.0, -1126.0, -2268.0], [-13.0, 49.0, 104.0], [9.0, 22.0, -15.0], [2.0, -2.0, -7.0]]}

## C=C[C@H](CCl)O/C=C\CC(=O)O

{"atoms": ["C", "C", "C", "C", "Cl", "O", "C", "C", "C", "C", "O", "O", "H", "H", "H", "H", "H", "H", "H", "H", "H", "H", "H"],
 "positions": [[0.882, 3.072, 1.325], [-0.06, 2.167, 1.074], [-0.492, 1.791, -0.312], [-1.947, 2.146, -0.526], [-2.444, 1.874, -2.213], [-0.383, 0.386, -0.512], [0.897, -0.076, -0.625], [1.166, -1.378, -0.62], [0.115, -2.427, -0.467], [0.616, -3.652, 0.245], [1.755, -3.884, 0.553], [-0.392, -4.515, 0.498], [1.133, 3.295, 2.214], [1.392, 3.586, 0.52], [-0.559, 1.645, 1.883], [0.122, 2.317, -1.049], [-2.111, 3.194, -0.302], [-2.58, 1.528, 0.106], [1.666, 0.677, -0.735], [2.192, -1.689, -0.736], [-0.756, -2.045, 0.064], [-0.259, -2.764, -1.438], [0.01, -5.277, 0.934]],
 "forces": [[-1729.0, -1518.0, -6099.0], [7.0, 6.0, -146.0], [5.0, -23.0, 20.0], [5.0, -30.0, -9.0], [-3.0, 0.0, 4.0], [-4.0, 13.0, 0.0], [-48.0, 24.0, 5.0], [50.0, -37.0, -6.0], [-22.0, 9.0, 0.0], [-3.0, -6.0, 8.0], [6.0, -1.0, 0.0], [9.0, -14.0, 10.0], [1774.0, 1567.0, 6292.0], [-42.0, -42.0, -77.0], [6.0, 2.0, 17.0], [0.0, 2.0, -1.0], [-3.0, 19.0, 4.0], [-4.0, 6.0, -6.0], [15.0, 8.0, -1.0], [-11.0, 3.0, 2.0], [5.0, -2.0, -2.0], [-2.0, -4.0, -6.0], [-7.0, 16.0, -11.0]]}